Calculated geometry (gas phase, Å, at the energy minimum):

18
C6H8ClNO2
H 1.755 2.571 -1.768
H -2.264 -0.208 2.758
H -0.560 0.301 2.881
H -0.722 -2.008 -1.217
O -0.339 1.892 -0.560
N -0.257 -0.105 -1.686
H 0.905 -1.976 0.649
C 0.232 1.148 -1.323
Cl 2.823 0.471 -1.643
C -0.260 -1.085 -0.878
C -0.918 -1.248 1.472
H 1.331 1.499 -3.139
C 1.482 1.567 -2.066
H -1.498 0.801 1.487
C 0.274 -1.096 0.524
O -1.473 -2.317 1.573
H 0.843 -0.194 0.736
C -1.354 -0.012 2.200

Structure: CC(=O)C/C=N\C(=O)CCl

41
C18H22O
H -1.726 -0.823 0.055
H 0.243 -1.421 3.275
C -1.958 -2.949 0.217
C 1.857 1.082 -4.089
H 2.517 2.607 -5.471
C -1.079 -1.706 0.072
C 1.327 1.496 -0.417
C 2.278 2.381 -4.441
C -2.922 -2.549 2.580
C 1.428 2.477 0.539
H -0.576 -1.717 -0.895
C 1.550 0.782 -2.785
O 0.926 0.223 -0.176
H 1.928 4.534 0.938
H -3.884 -3.553 0.959
H 1.337 0.026 1.836
H 1.186 2.275 1.570
C 0.501 -0.092 1.141
H 1.776 0.320 -4.851
H 2.498 5.071 -1.398
C -3.190 -2.720 1.090
C -0.459 -1.880 2.573
H 0.841 -2.166 0.902
H -2.300 -3.247 -0.776
C 1.856 3.775 0.172
C 1.651 1.773 -1.780
H -0.358 -2.957 2.719
H -3.867 -2.318 3.075
H -0.298 0.596 1.441
C -0.008 -1.521 1.151
C 2.174 4.076 -1.123
C 2.075 3.079 -2.128
H 1.228 -0.210 -2.507
H -2.159 -0.528 2.481
C -1.891 -1.482 2.944
H -3.705 -1.829 0.716
H 2.709 4.353 -3.746
H -1.371 -3.789 0.601
H -2.582 -3.503 2.996
H -1.938 -1.319 4.022
C 2.386 3.355 -3.482

Structure: c1ccc2c(OCC3CCCCCC3)cccc2c1

17
C6H8O3
C 1.045 -1.351 -1.691
H 0.159 -1.607 1.577
C 1.749 -1.111 0.624
C 0.121 0.598 -0.560
H -0.231 0.863 -1.559
H 2.068 -0.215 1.171
O 1.039 -1.989 1.466
H -2.644 1.468 -0.738
H 0.717 1.456 -0.225
H -1.598 2.611 0.086
C 0.974 -0.639 -0.587
C -1.082 0.546 0.367
O 1.130 -1.980 -2.665
C -2.092 1.645 0.185
O -1.219 -0.310 1.214
H 2.647 -1.642 0.315
H -2.783 1.657 1.022

Structure: CC(=O)CC(=C=O)CO

20
C5H8F3NO3
H 1.993 1.301 -1.264
H -0.956 -0.844 -0.164
C 1.119 1.009 -0.682
N 0.135 -2.534 0.330
O -0.247 0.761 -2.609
C -0.127 1.492 -1.395
H -1.011 1.343 -0.768
F -1.918 -1.361 2.201
H 1.147 -1.006 -1.454
C -1.138 -0.280 2.219
H 1.185 1.511 0.283
H 2.084 -0.785 0.023
C 1.163 -0.503 -0.489
O 0.047 -0.478 1.619
F -0.919 0.071 3.469
F -1.836 0.701 1.625
C 0.002 -1.038 0.321
H -0.038 2.563 -1.592
H -1.009 1.085 -3.089
O 0.324 -3.007 1.416

Structure: O=N[C@H](CCCO)OC(F)(F)F

29
C12H16O
H -0.625 0.145 2.841
H 3.555 -3.198 -1.591
H -2.010 -0.474 1.021
H -0.948 2.815 2.882
C -1.557 2.641 0.786
H -1.401 1.516 -1.046
C -1.414 2.099 2.204
C -0.597 0.828 1.993
H -2.405 1.860 2.597
C -0.206 -0.607 -0.069
C 1.701 -2.114 -1.510
H -2.352 3.385 0.692
H 0.444 1.089 1.806
C 0.633 -2.735 -0.870
H -0.093 3.926 0.897
C -0.307 -1.992 -0.160
H 2.306 -3.831 -2.656
C 1.799 -0.724 -1.421
C -1.204 0.198 0.720
C 2.734 -2.916 -2.251
H 0.529 -3.811 -0.929
O -0.324 3.194 0.322
C -1.826 1.396 -0.052
H 0.959 1.097 -0.662
H 2.618 -0.218 -1.918
H 3.157 -2.344 -3.075
H -2.900 1.252 -0.167
H -1.131 -2.497 0.328
C 0.865 0.019 -0.713

Structure: Cc1ccc([C@H]2CC[C@@H](O)C2)cc1

24
C7H13BO3
C 0.849 0.415 1.728
C -0.143 0.167 -1.404
C -0.923 -0.613 -0.657
C -0.574 0.662 -2.751
H 0.111 2.272 2.368
O -0.128 -2.978 2.467
O -0.660 -1.135 0.576
H 0.139 0.329 -3.509
H -1.425 2.541 -2.091
C -0.105 1.328 1.890
H -1.903 -0.925 -0.992
H 2.062 -2.853 3.506
H 1.389 -1.086 0.319
H 0.816 0.505 -1.034
H -0.890 -2.795 1.908
H -1.535 0.215 -3.012
H 0.273 2.646 -2.538
B 0.855 -2.083 2.207
O 2.039 -2.137 2.868
H -1.114 1.153 1.545
H 1.855 0.602 2.084
C -0.679 2.184 -2.800
C 0.649 -0.942 1.117
H -0.957 2.528 -3.795

Structure: C=C[C@H](O/C=C/CC)B(O)O